Reaction enthalpies from bond strengths, calculated (gas phase, 298.15 K, bond dissociation enthalpies in kJ/mol, machine-learned potential, ±2 kJ/mol)

CC#CCC=S + water, O -> CC#CCO + C=S
Broken: C-C in CC#CCC=S 302.5, O-H in water, O 496.4
Formed: C-O in CC#CCO 337.3, C-H in C=S 384.8
ΔH = 798.9 - 722.1 = 76.8 kJ/mol

CSc1cccc(CCC(C)=O)c1 + chloromethane, CCl -> CCc1cccc(SC)c1 + CC(=O)CCl
Broken: C-C in CSc1cccc(CCC(C)=O)c1 305.6, C-Cl in chloromethane, CCl 349.7
Formed: C-C in CCc1cccc(SC)c1 324.2, C-Cl in CC(=O)CCl 318.9
ΔH = 655.3 - 643.1 = 12.2 kJ/mol

(2-oxopropyl)benzene, CC(=O)Cc1ccccc1 + ammonia, N -> methylamine, CN + O=CCc1ccccc1
Broken: C-C in (2-oxopropyl)benzene, CC(=O)Cc1ccccc1 355.0, N-H in ammonia, N 448.6
Formed: C-N in methylamine, CN 352.4, C-H in O=CCc1ccccc1 374.2
ΔH = 803.6 - 726.6 = 77.0 kJ/mol

CC#CC=CCCl + bromine, BrBr -> ClCBr + CC#CC=CBr
Broken: C-C in CC#CC=CCCl 425.5, Br-Br in bromine, BrBr 192.5
Formed: C-Br in ClCBr 270.5, C-Br in CC#CC=CBr 344.4
ΔH = 618.0 - 614.9 = 3.1 kJ/mol